**Computed enthalpies of isomers (gas phase, 298.15 K, from a machine-learned potential, ±1.1 kJ/mol)**

C7H9ClF3NO4

isomer	ΔH relative to the lowest isomer listed (kJ/mol)
CC(=O)[C@]1(Cl)O[C@@H](OC(F)(F)F)C[C@H]1NO	10
CC(=O)[C@]1(Cl)O[C@H](OC(F)(F)F)C[C@@H]1NO	5
CC(=O)[C@]1(Cl)O[C@H](OC(F)(F)F)C[C@H]1NO	8
CC(=O)[C@]1(Cl)O[C@@H](OC(F)(F)F)C[C@@H]1NO	0

C11H10BrF3O

isomer	ΔH relative to the lowest isomer listed (kJ/mol)
FC(F)(F)c1ccc([C@H](Br)C[C@H]2CO2)cc1	0
FC(F)(F)c1ccc([C@H](Br)C[C@@H]2CO2)cc1	1